# Bond strengths (calculated, isolated molecules, 298.15 K, ±2 kJ/mol)

## O=C1CC(c2ccc([N+](=O)[O-])cc2)N1

bond: radicals formed; bond dissociation enthalpy (kJ/mol)
- C-H: O=C1CC(c2c[c]c([N+](=O)[O-])cc2)N1 + [H] (hydrogen atom); 483.9
- C-H: O=C1CC(c2[c]cc([N+](=O)[O-])cc2)N1 + [H] (hydrogen atom); 475.1
- N-H: O=C1CC(c2ccc([N+](=O)[O-])cc2)[N]1 + [H] (hydrogen atom); 458.7
- C-C: O=C1C[CH]N1 + O=[N+]([O-])c1cc[c]cc1; 429.3
- C-H: O=C1[CH]C(c2ccc([N+](=O)[O-])cc2)N1 + [H] (hydrogen atom); 423.9
- C-H: O=C1C[C](c2ccc([N+](=O)[O-])cc2)N1 + [H] (hydrogen atom); 350.0
- C-N: O=C1CC(c2cc[c]cc2)N1 + O=[N+][O-]; 307.2

## COCCC(C#N)CN

- C-C: COCC[CH]CN + [C]#N; 503.1
- N-H: COCCC(C#N)C[NH] + [H] (hydrogen atom); 420.9
- C-H: COC[CH]C(C#N)CN + [H] (hydrogen atom); 420.6
- C-H: [CH2]OCCC(C#N)CN + [H] (hydrogen atom); 401.7
- C-H: CO[CH]CC(C#N)CN + [H] (hydrogen atom); 396.7
- C-H: COCCC(C#N)[CH]N + [H] (hydrogen atom); 382.2
- C-H: COCC[C](C#N)CN + [H] (hydrogen atom); 375.5
- C-C: [CH2]OC + [CH2]C(C#N)CN; 367.3
- C-N: [CH2]C(C#N)CCOC + [NH2] (amino radical); 361.9
- C-O: C[O] (methoxy radical) + [CH2]CC(C#N)CN; 359.6
- C-O: [CH3] (methyl radical) + N#CC(CN)CC[O]; 352.1
- C-C: [CH2]COC + N#C[CH]CN; 347.2
- C-C: COCC[CH]C#N + [CH2]N; 313.4